# Acidities (computed, isolated molecules, 298.15 K, machine-learned potential, ±0.5 kcal/mol)

## C#Cc1cncc(Cl)c1

ion formed: atom; deprotonation enthalpy (kcal/mol)
[C-]#Cc1cncc(Cl)c1: C; 361.9

## CC(=O)Oc1coc(C)n1

[CH2-]C(=O)Oc1coc(C)n1: C; 361.8

## NC(=O)COC(=O)c1cccc(S)c1

NC(=O)COC(=O)c1cccc([S-])c1: S; 328.4
[NH-]C(=O)COC(=O)c1cccc(S)c1: N; 351.7
NC(=O)[CH-]OC(=O)c1cccc(S)c1: C; 363.2

## CC(C)c1nc(CO)c[nH]1

CC(C)c1nc(CO)c[n-]1: N; 343.5
CC(C)c1nc(C[O-])c[nH]1: O; 377.1

## NNc1ccc(B(O)O)[nH]1

NNc1ccc(B(O)O)[n-]1: N; 350.5
NNc1ccc(B([O-])O)[nH]1: O; 354.4
N[N-]c1ccc(B(O)O)[nH]1: N; 359.2
[NH-]Nc1ccc(B(O)O)[nH]1: N; 378.9